# Computed electron affinities of radicals (isolated molecules, 298.15 K, machine-learned potential, ±2 kJ/mol)

| radical | anion | electron affinity (kJ/mol) |
| --- | --- | --- |
| CS(=O)C[C](O)C#N | CS(=O)C[C-](O)C#N | 152 |
| [CH2]S(=O)C(O)(C#N)CC1CCC1 | [CH2-]S(=O)C(O)(C#N)CC1CCC1 | 247 |
| [CH2]S(=O)C(C)(O)C#N | [CH2-]S(=O)C(C)(O)C#N | 251 |
| CS(=O)[CH]C(O)C#N | CS(=O)[CH-]C(O)C#N | 251 |
| [CH2]S(=O)CC(O)C#N | [CH2-]S(=O)CC(O)C#N | 253 |
| [CH2]S(=O)CC(O)(C#N)S(C)=O | [CH2-]S(=O)CC(O)(C#N)S(C)=O | 262 |
| CS(=O)[CH]C(O)(C#N)S(C)=O | CS(=O)[CH-]C(O)(C#N)S(C)=O | 267 |
| [CH2]S(=O)C(O)(C#N)CS(C)=O | [CH2-]S(=O)C(O)(C#N)CS(C)=O | 287 |
| [CH2]S(=O)(=O)C(O)(C#N)CN | [CH2-]S(=O)(=O)C(O)(C#N)CN | 290 |
| [CH2]S(=O)(=O)CC(O)(C#N)c1ccc(Cl)cc1 | [CH2-]S(=O)(=O)CC(O)(C#N)c1ccc(Cl)cc1 | 294 |
| [CH2]S(=O)(=O)CC(O)(C#N)S(C)(=O)=O | [CH2-]S(=O)(=O)CC(O)(C#N)S(C)(=O)=O | 310 |
| CS(=O)(=O)[CH]C(O)(C#N)c1ccc(Cl)cc1 | CS(=O)(=O)[CH-]C(O)(C#N)c1ccc(Cl)cc1 | 311 |
| [CH2]S(=O)(=O)CC(O)(C#N)c1ccc([N+](=O)[O-])cc1 | [CH2-]S(=O)(=O)CC(O)(C#N)c1ccc([N+](=O)[O-])cc1 | 314 |
| [CH2]S(=O)(=O)C(O)(C#N)CS(C)(=O)=O | [CH2-]S(=O)(=O)C(O)(C#N)CS(C)(=O)=O | 325 |
| CS(=O)(=O)[CH]C(O)(C#N)c1ccc([N+](=O)[O-])cc1 | CS(=O)(=O)[CH-]C(O)(C#N)c1ccc([N+](=O)[O-])cc1 | 331 |
| CS(=O)(=O)[CH]C(O)(C#N)S(C)(=O)=O | CS(=O)(=O)[CH-]C(O)(C#N)S(C)(=O)=O | 335 |
| CS(=O)CC([O])C#N | CS(=O)CC([O-])C#N | 336 |
| CS(=O)(=O)C([O])(C#N)CN | CS(=O)(=O)C([O-])(C#N)CN | 367 |
| CS(=O)(=O)CC([O])(C#N)c1ccc(Cl)cc1 | CS(=O)(=O)CC([O-])(C#N)c1ccc(Cl)cc1 | 382 |
| CS(=O)(=O)CC([O])(C#N)c1ccc([N+](=O)[O-])cc1 | CS(=O)(=O)CC([O-])(C#N)c1ccc([N+](=O)[O-])cc1 | 410 |